Conformers (computed, gas phase, atoms numbered as in the SMILES, hydrogens last, ±0.4 kJ/mol):

CO/C=C(\O)CN(C)C:

conformer: shape | relative energy (kJ/mol)
- 1: C1-O2-C3-C4 -7°; C3-C4-O5-H14 160°; C3-C4-C6-N7 -136°; C4-C6-N7-C8 -164°; hydrogen bond O5-H···N7 2.10 Å | 0.0
- 2: C1-O2-C3-C4 159°; C3-C4-O5-H14 -164°; C3-C4-C6-N7 138°; C4-C6-N7-C8 166°; hydrogen bond O5-H···N7 2.14 Å | 0.4
- 3: C1-O2-C3-C4 150°; C3-C4-O5-H14 163°; C3-C4-C6-N7 -136°; C4-C6-N7-C8 71°; hydrogen bond O5-H···N7 2.15 Å | 1.1
- 4: C1-O2-C3-C4 147°; C3-C4-O5-H14 0°; C3-C4-C6-N7 120°; C4-C6-N7-C8 -64° | 1.5
- 5: C1-O2-C3-C4 178°; C3-C4-O5-H14 -2°; C3-C4-C6-N7 -19°; C4-C6-N7-C8 -77° | 2.2

O=C[C@@H]1CC[C@H](C(F)(F)F)C1:

- 1: O1-C2-C3-C4 -11°; C5-C6-C7-F8 -63° | 0.0
- 2: O1-C2-C3-C4 -121°; C5-C6-C7-F8 -55° | 0.0
- 3: O1-C2-C3-C4 115°; C5-C6-C7-F8 61° | 0.4

C#Cc1[nH]nnc1C(=O)O:

- 1: N6-C7-C8-O9 -180°; C7-C8-O10-H13 0°; hydrogen bond O10-H···N6 2.13 Å | 0.0
- 2: N6-C7-C8-O9 -180°; C7-C8-O10-H13 -180° | 4.4
- 3: N6-C7-C8-O9 1°; C7-C8-O10-H13 -180° | 8.4
- 4: N6-C7-C8-O9 0°; C7-C8-O10-H13 0° | 25.4

CNc1ccc(NO)c([Si](C)(C)C)c1C:

- 1: C1-N2-C3-C4 14°; C5-C6-N7-O8 110°; C6-N7-O8-H23 131°; C6-C9-Si10-C11 -137° | 0.0
- 2: C1-N2-C3-C4 -13°; C5-C6-N7-O8 19°; C6-N7-O8-H23 -120°; C6-C9-Si10-C11 127° | 1.1
- 3: C1-N2-C3-C4 14°; C5-C6-N7-O8 -17°; C6-N7-O8-H23 119°; C6-C9-Si10-C11 -15° | 1.6
- 4: C1-N2-C3-C4 107°; C5-C6-N7-O8 24°; C6-N7-O8-H23 -122°; C6-C9-Si10-C11 -19° | 11.2